Calculated conformers (isolated molecules, atoms numbered as in the SMILES, hydrogens last, machine-learned potential, ±0.1 kcal/mol):

COC(=O)CNC(=O)NCO

{"conformer": "1", "shape": "C1-O2-C3-O4 -1°; O2-C3-C5-N6 174°; C3-C5-N6-C7 160°; C5-N6-C7-O8 8°; N6-C7-N9-C10 -171°; hydrogen bond O11-H···O8 2.28 Å", "relative_energy_kcal_per_mol": 0.00}
{"conformer": "2", "shape": "C1-O2-C3-O4 0°; O2-C3-C5-N6 -170°; C3-C5-N6-C7 86°; C5-N6-C7-O8 12°; N6-C7-N9-C10 -172°", "relative_energy_kcal_per_mol": 0.47}
{"conformer": "3", "shape": "C1-O2-C3-O4 3°; O2-C3-C5-N6 14°; C3-C5-N6-C7 69°; C5-N6-C7-O8 11°; N6-C7-N9-C10 -171°", "relative_energy_kcal_per_mol": 1.67}
{"conformer": "4", "shape": "C1-O2-C3-O4 -1°; O2-C3-C5-N6 -171°; C3-C5-N6-C7 74°; C5-N6-C7-O8 14°; N6-C7-N9-C10 -13°; hydrogen bond N6-H···O11 2.15 Å", "relative_energy_kcal_per_mol": 1.96}
{"conformer": "5", "shape": "C1-O2-C3-O4 0°; O2-C3-C5-N6 18°; C3-C5-N6-C7 -177°; C5-N6-C7-O8 -7°; N6-C7-N9-C10 172°; hydrogen bond O11-H···O8 2.29 Å", "relative_energy_kcal_per_mol": 2.62}

CC[C@@H](N[S@@](C)=O)C(=O)O

{"conformer": "1", "shape": "C1-C2-C3-N4 65°; C2-C3-N4-S5 -146°; C3-N4-S5-C6 -177°; C2-C3-C8-O9 -94°; C3-C8-O10-H21 -178°", "relative_energy_kcal_per_mol": 0.00}
{"conformer": "2", "shape": "C1-C2-C3-N4 65°; C2-C3-N4-S5 -158°; C3-N4-S5-C6 -180°; C2-C3-C8-O9 91°; C3-C8-O10-H21 -180°", "relative_energy_kcal_per_mol": 1.28}
{"conformer": "3", "shape": "C1-C2-C3-N4 158°; C2-C3-N4-S5 -86°; C3-N4-S5-C6 -179°; C2-C3-C8-O9 -128°; C3-C8-O10-H21 179°", "relative_energy_kcal_per_mol": 1.51}
{"conformer": "4", "shape": "C1-C2-C3-N4 -58°; C2-C3-N4-S5 -72°; C3-N4-S5-C6 -177°; C2-C3-C8-O9 29°; C3-C8-O10-H21 -177°", "relative_energy_kcal_per_mol": 1.86}
{"conformer": "5", "shape": "C1-C2-C3-N4 165°; C2-C3-N4-S5 -72°; C3-N4-S5-C6 -176°; C2-C3-C8-O9 6°; C3-C8-O10-H21 -179°", "relative_energy_kcal_per_mol": 2.38}

c1cnc2c(c1)CCC[C@@H]1NCN[C@@H]21

{"conformer": "1", "shape": "hydrogen bond N13-H···N3 2.15 Å", "relative_energy_kcal_per_mol": 0.00}
{"conformer": "2", "shape": "hydrogen bond N13-H···N3 2.18 Å", "relative_energy_kcal_per_mol": 4.41}
{"conformer": "3", "shape": "differs in other angles", "relative_energy_kcal_per_mol": 5.82}
{"conformer": "4", "shape": "hydrogen bond N13-H···N3 2.16 Å", "relative_energy_kcal_per_mol": 6.97}

c1cnc2c(c1)CCC[C@@H]1NCN[C@H]21

{"conformer": "1", "shape": "hydrogen bond N13-H···N3 2.11 Å", "relative_energy_kcal_per_mol": 0.00}
{"conformer": "2", "shape": "differs in other angles", "relative_energy_kcal_per_mol": 1.92}
{"conformer": "3", "shape": "differs in other angles", "relative_energy_kcal_per_mol": 6.87}
{"conformer": "4", "shape": "differs in other angles", "relative_energy_kcal_per_mol": 7.09}
{"conformer": "5", "shape": "differs in other angles", "relative_energy_kcal_per_mol": 8.39}